Vibrations of CO/C(CC=O)=N\CC(F)F, C6H9F2NO2, calculated (isolated molecules, harmonic):

Frequencies (harmonic, cm-1): 20, 48, 74, 79, 101, 126, 184, 210, 240, 299, 329, 355, 472, 490, 505, 587, 634, 696, 788, 888, 906, 1011, 1057, 1090, 1101, 1110, 1140, 1164, 1178, 1182, 1224, 1260, 1284, 1337, 1341, 1402, 1411, 1455, 1470, 1471, 1494, 1517, 1519, 1731, 1781, 2966, 3041, 3052, 3087, 3091, 3117, 3138, 3155, 3172
Zero-point energy: 404.2 kJ/mol
Entropy at 298.15 K (vibrations below 60 cm^-1 counted as 60): 460.5 J/(mol K)
Rotational constants (GHz): 2.056, 0.489, 0.428